Computed forces (±0.009 eV/Å), one bond to hydrogen stretched or pressed. Atoms in the order of the SMILES, hydrogens last

molecule,bond,relaxed length (Å),length (Å),"force on H, away from its neighbour (eV/Å)",energy above the relaxed shape (eV)
C#CC/C(O)=C\C(=O)OC,C10–H17,1.09,1.01,3.73,0.15